**Conformers (computed, isolated molecules, atoms numbered as in the SMILES, hydrogens last, machine-learned potential, ±0.004 eV)**

**CP(C)[C@H]1CCN[C@@H]1N**

conformer: shape | energy above the lowest (eV)
1: C1-P2-C4-C5 175°; N7-C8-N9-H23 68° | 0.000
2: C1-P2-C4-C5 170°; N7-C8-N9-H23 54° | 0.040
3: C1-P2-C4-C5 77°; N7-C8-N9-H23 -61° | 0.044
4: C1-P2-C4-C5 57°; N7-C8-N9-H23 -62° | 0.054
5: C1-P2-C4-C5 -64°; N7-C8-N9-H23 54° | 0.097

**CO/C=C/C(=O)OC[Si](C)(C)C**

1: C1-O2-C3-C4 1°; C3-C4-C5-O6 2°; C4-C5-O7-C8 178°; C5-O7-C8-Si9 -93°; O7-C8-Si9-C10 58° | 0.000
2: C1-O2-C3-C4 0°; C3-C4-C5-O6 1°; C4-C5-O7-C8 -180°; C5-O7-C8-Si9 -174°; O7-C8-Si9-C10 -179° | 0.003
3: C1-O2-C3-C4 0°; C3-C4-C5-O6 -178°; C4-C5-O7-C8 -179°; C5-O7-C8-Si9 67°; O7-C8-Si9-C10 13° | 0.023
4: C1-O2-C3-C4 0°; C3-C4-C5-O6 -178°; C4-C5-O7-C8 -177°; C5-O7-C8-Si9 95°; O7-C8-Si9-C10 63° | 0.028
5: C1-O2-C3-C4 -179°; C3-C4-C5-O6 0°; C4-C5-O7-C8 180°; C5-O7-C8-Si9 -179°; O7-C8-Si9-C10 60° | 0.089

**CO/C=C\C(=O)OC[Si](C)(C)C**

1: C1-O2-C3-C4 176°; C3-C4-C5-O6 -179°; C4-C5-O7-C8 -179°; C5-O7-C8-Si9 -180°; O7-C8-Si9-C10 -177° | 0.000
2: C1-O2-C3-C4 180°; C3-C4-C5-O6 2°; C4-C5-O7-C8 178°; C5-O7-C8-Si9 -93°; O7-C8-Si9-C10 -64° | 0.016
3: C1-O2-C3-C4 -179°; C3-C4-C5-O6 171°; C4-C5-O7-C8 176°; C5-O7-C8-Si9 -96°; O7-C8-Si9-C10 -62° | 0.019
4: C1-O2-C3-C4 -179°; C3-C4-C5-O6 174°; C4-C5-O7-C8 177°; C5-O7-C8-Si9 -96°; O7-C8-Si9-C10 -179° | 0.020

**CC(=O)C[C@H](N)Cc1ccc(C#N)cc1**

1: C1-C2-C4-C5 175°; C2-C4-C5-N6 -65°; C4-C5-N6-H22 -175°; C4-C5-C7-C8 -177°; C5-C7-C8-C9 -104° | 0.000
2: C1-C2-C4-C5 176°; C2-C4-C5-N6 -65°; C4-C5-N6-H22 -175°; C4-C5-C7-C8 -62°; C5-C7-C8-C9 -70°; hydrogen bond N6-H···O3 2.30 Å | 0.017
3: C1-C2-C4-C5 171°; C2-C4-C5-N6 67°; C4-C5-N6-H22 -69°; C4-C5-C7-C8 -51°; C5-C7-C8-C9 -75° | 0.029
4: C1-C2-C4-C5 -174°; C2-C4-C5-N6 -170°; C4-C5-N6-H22 -179°; C4-C5-C7-C8 -174°; C5-C7-C8-C9 -101° | 0.040
5: C1-C2-C4-C5 -176°; C2-C4-C5-N6 -67°; C4-C5-N6-H22 178°; C4-C5-C7-C8 49°; C5-C7-C8-C9 -106°; hydrogen bond N6-H···O3 2.26 Å | 0.052

**N#CCC1=C[C@H]1C=O**

1: C2-C3-C4-C5 -5°; C5-C6-C7-O8 -153° | 0.000
2: C2-C3-C4-C5 -126°; C5-C6-C7-O8 -149° | 0.033
3: C2-C3-C4-C5 135°; C5-C6-C7-O8 36° | 0.036
4: C2-C3-C4-C5 122°; C5-C6-C7-O8 -151° | 0.041

**CC(C)(C)[C@H](O)[C@@H](O)CCC(=O)O**

1: C1-C2-C5-O6 67°; C2-C5-O6-H24 -85°; C2-C5-C7-O8 84°; C5-C7-O8-H26 107°; C5-C7-C9-C10 -45°; hydrogen bond O6-H···O8 2.06 Å; hydrogen bond O8-H···O12 1.84 Å | 0.000
2: C1-C2-C5-O6 -177°; C2-C5-O6-H24 -87°; C2-C5-C7-O8 76°; C5-C7-O8-H26 136°; C5-C7-C9-C10 169°; hydrogen bond O6-H···O8 2.10 Å; hydrogen bond O8-H···O12 1.82 Å | 0.039
3: C1-C2-C5-O6 66°; C2-C5-O6-H24 -30°; C2-C5-C7-O8 84°; C5-C7-O8-H26 52°; C5-C7-C9-C10 180° | 0.122
4: C1-C2-C5-O6 -66°; C2-C5-O6-H24 50°; C2-C5-C7-O8 68°; C5-C7-O8-H26 46°; C5-C7-C9-C10 59°; hydrogen bond O8-H···O6 2.22 Å | 0.143
5: C1-C2-C5-O6 -50°; C2-C5-O6-H24 -102°; C2-C5-C7-O8 86°; C5-C7-O8-H26 -74°; C5-C7-C9-C10 -179°; hydrogen bond O6-H···O8 2.02 Å | 0.157